Bond dissociation enthalpies (computed, isolated molecules, 298.15 K, ±0.5 kcal/mol)

CC(=O)NCC(N)(C#N)N(C)C

{"bond": "C-C", "radicals_formed": "CC(=O)NC[C](N)N(C)C + [C]#N", "bond_dissociation_enthalpy_kcal_per_mol": 109.6}
{"bond": "N-H", "radicals_formed": "CC(=O)[N]CC(N)(C#N)N(C)C + [H]", "bond_dissociation_enthalpy_kcal_per_mol": 108.5}
{"bond": "N-H", "radicals_formed": "CC(=O)NCC([NH])(C#N)N(C)C + [H]", "bond_dissociation_enthalpy_kcal_per_mol": 103.7}
{"bond": "C-H", "radicals_formed": "[CH2]C(=O)NCC(N)(C#N)N(C)C + [H]", "bond_dissociation_enthalpy_kcal_per_mol": 98.9}
{"bond": "C-N", "radicals_formed": "C[C]=O + CN(C)C(N)(C#N)C[NH]", "bond_dissociation_enthalpy_kcal_per_mol": 98.3}
{"bond": "C-N", "radicals_formed": "CC([NH])=O + [CH2]C(N)(C#N)N(C)C", "bond_dissociation_enthalpy_kcal_per_mol": 97.1}
{"bond": "C-H", "radicals_formed": "[CH2]N(C)C(N)(C#N)CNC(C)=O + [H]", "bond_dissociation_enthalpy_kcal_per_mol": 94.9}
{"bond": "C-H", "radicals_formed": "CC(=O)N[CH]C(N)(C#N)N(C)C + [H]", "bond_dissociation_enthalpy_kcal_per_mol": 94.2}
{"bond": "C-C", "radicals_formed": "[CH3] + CN(C)C(N)(C#N)CN[C]=O", "bond_dissociation_enthalpy_kcal_per_mol": 89.4}
{"bond": "C-N", "radicals_formed": "C[N]C(N)(C#N)CNC(C)=O + [CH3]", "bond_dissociation_enthalpy_kcal_per_mol": 79.5}
{"bond": "C-N", "radicals_formed": "CC(=O)NC[C](C#N)N(C)C + [NH2]", "bond_dissociation_enthalpy_kcal_per_mol": 70.9}
{"bond": "C-C", "radicals_formed": "[CH2]NC(C)=O + CN(C)[C](N)C#N", "bond_dissociation_enthalpy_kcal_per_mol": 66.2}
{"bond": "C-N", "radicals_formed": "CC(=O)NC[C](N)C#N + C[N]C", "bond_dissociation_enthalpy_kcal_per_mol": 62.1}

CC(=O)OC(N)(C#N)CP(C)C

{"bond": "C-C", "radicals_formed": "CC(=O)O[C](N)CP(C)C + [C]#N", "bond_dissociation_enthalpy_kcal_per_mol": 108.8}
{"bond": "N-H", "radicals_formed": "CC(=O)OC([NH])(C#N)CP(C)C + [H]", "bond_dissociation_enthalpy_kcal_per_mol": 106.3}
{"bond": "C-H", "radicals_formed": "[CH2]P(C)CC(N)(C#N)OC(C)=O + [H]", "bond_dissociation_enthalpy_kcal_per_mol": 99.2}
{"bond": "C-H", "radicals_formed": "[CH2]C(=O)OC(N)(C#N)CP(C)C + [H]", "bond_dissociation_enthalpy_kcal_per_mol": 98.9}
{"bond": "C-O", "radicals_formed": "C[C]=O + CP(C)CC(N)([O])C#N", "bond_dissociation_enthalpy_kcal_per_mol": 96.8}
{"bond": "C-H", "radicals_formed": "CC(=O)OC(N)(C#N)[CH]P(C)C + [H]", "bond_dissociation_enthalpy_kcal_per_mol": 96.1}
{"bond": "C-C", "radicals_formed": "[CH3] + CP(C)CC(N)(C#N)O[C]=O", "bond_dissociation_enthalpy_kcal_per_mol": 94.3}
{"bond": "C-N", "radicals_formed": "CC(=O)O[C](C#N)CP(C)C + [NH2]", "bond_dissociation_enthalpy_kcal_per_mol": 80.9}
{"bond": "C-P", "radicals_formed": "[CH2]C(N)(C#N)OC(C)=O + C[P]C", "bond_dissociation_enthalpy_kcal_per_mol": 74.8}
{"bond": "C-C", "radicals_formed": "CC(=O)O[C](N)C#N + [CH2]P(C)C", "bond_dissociation_enthalpy_kcal_per_mol": 74.0}
{"bond": "C-P", "radicals_formed": "C[P]CC(N)(C#N)OC(C)=O + [CH3]", "bond_dissociation_enthalpy_kcal_per_mol": 73.9}
{"bond": "C-O", "radicals_formed": "CC([O])=O + CP(C)C[C](N)C#N", "bond_dissociation_enthalpy_kcal_per_mol": 71.1}

CC(=O)OCC(N)C#N

{"bond": "C-C", "radicals_formed": "CC(=O)OC[CH]N + [C]#N", "bond_dissociation_enthalpy_kcal_per_mol": 108.3}
{"bond": "N-H", "radicals_formed": "CC(=O)OCC([NH])C#N + [H]", "bond_dissociation_enthalpy_kcal_per_mol": 103.0}
{"bond": "C-H", "radicals_formed": "CC(=O)O[CH]C(N)C#N + [H]", "bond_dissociation_enthalpy_kcal_per_mol": 100.3}
{"bond": "C-O", "radicals_formed": "C[C]=O + N#CC(N)C[O]", "bond_dissociation_enthalpy_kcal_per_mol": 100.0}
{"bond": "C-H", "radicals_formed": "[CH2]C(=O)OCC(N)C#N + [H]", "bond_dissociation_enthalpy_kcal_per_mol": 98.6}
{"bond": "C-C", "radicals_formed": "[CH3] + N#CC(N)CO[C]=O", "bond_dissociation_enthalpy_kcal_per_mol": 95.7}
{"bond": "C-O", "radicals_formed": "CC([O])=O + [CH2]C(N)C#N", "bond_dissociation_enthalpy_kcal_per_mol": 89.5}
{"bond": "C-H", "radicals_formed": "CC(=O)OC[C](N)C#N + [H]", "bond_dissociation_enthalpy_kcal_per_mol": 80.3}
{"bond": "C-N", "radicals_formed": "CC(=O)OC[CH]C#N + [NH2]", "bond_dissociation_enthalpy_kcal_per_mol": 79.3}
{"bond": "C-C", "radicals_formed": "[CH2]OC(C)=O + N#C[CH]N", "bond_dissociation_enthalpy_kcal_per_mol": 73.1}

CC(C)(C)C(C)(N)C#N

{"bond": "C-C", "radicals_formed": "C[C](N)C(C)(C)C + [C]#N", "bond_dissociation_enthalpy_kcal_per_mol": 112.6}
{"bond": "C-H", "radicals_formed": "[CH2]C(N)(C#N)C(C)(C)C + [H]", "bond_dissociation_enthalpy_kcal_per_mol": 102.5}
{"bond": "N-H", "radicals_formed": "CC(C)(C)C(C)([NH])C#N + [H]", "bond_dissociation_enthalpy_kcal_per_mol": 102.2}
{"bond": "C-H", "radicals_formed": "[CH2]C(C)(C)C(C)(N)C#N + [H]", "bond_dissociation_enthalpy_kcal_per_mol": 101.8}
{"bond": "C-C", "radicals_formed": "[CH3] + C[C](C)C(C)(N)C#N", "bond_dissociation_enthalpy_kcal_per_mol": 87.0}
{"bond": "C-N", "radicals_formed": "C[C](C#N)C(C)(C)C + [NH2]", "bond_dissociation_enthalpy_kcal_per_mol": 76.6}
{"bond": "C-C", "radicals_formed": "CC(C)(C)[C](N)C#N + [CH3]", "bond_dissociation_enthalpy_kcal_per_mol": 73.6}
{"bond": "C-C", "radicals_formed": "C[C](C)C + C[C](N)C#N", "bond_dissociation_enthalpy_kcal_per_mol": 69.9}

CC(C)(C)C(N)(C#N)CC(=O)O

{"bond": "O-H", "radicals_formed": "CC(C)(C)C(N)(C#N)CC([O])=O + [H]", "bond_dissociation_enthalpy_kcal_per_mol": 109.8}
{"bond": "C-C", "radicals_formed": "CC(C)(C)[C](N)CC(=O)O + [C]#N", "bond_dissociation_enthalpy_kcal_per_mol": 108.7}
{"bond": "C-O", "radicals_formed": "CC(C)(C)C(N)(C#N)C[C]=O + [OH]", "bond_dissociation_enthalpy_kcal_per_mol": 108.6}
{"bond": "N-H", "radicals_formed": "CC(C)(C)C([NH])(C#N)CC(=O)O + [H]", "bond_dissociation_enthalpy_kcal_per_mol": 101.2}
{"bond": "C-H", "radicals_formed": "[CH2]C(C)(C)C(N)(C#N)CC(=O)O + [H]", "bond_dissociation_enthalpy_kcal_per_mol": 99.9}
{"bond": "C-H", "radicals_formed": "CC(C)(C)C(N)(C#N)[CH]C(=O)O + [H]", "bond_dissociation_enthalpy_kcal_per_mol": 96.4}
{"bond": "C-C", "radicals_formed": "[CH2]C(N)(C#N)C(C)(C)C + O=[C]O", "bond_dissociation_enthalpy_kcal_per_mol": 91.1}
{"bond": "C-C", "radicals_formed": "[CH3] + C[C](C)C(N)(C#N)CC(=O)O", "bond_dissociation_enthalpy_kcal_per_mol": 86.4}
{"bond": "C-N", "radicals_formed": "CC(C)(C)[C](C#N)CC(=O)O + [NH2]", "bond_dissociation_enthalpy_kcal_per_mol": 76.1}
{"bond": "C-C", "radicals_formed": "C[C](C)C + N#C[C](N)CC(=O)O", "bond_dissociation_enthalpy_kcal_per_mol": 67.4}
{"bond": "C-C", "radicals_formed": "CC(C)(C)[C](N)C#N + [CH2]C(=O)O", "bond_dissociation_enthalpy_kcal_per_mol": 67.1}

CC(C)(C)C(N)(C#N)Cc1ccc(C#N)cc1

{"bond": "C-C", "radicals_formed": "CC(C)(C)C(N)(C#N)Cc1cc[c]cc1 + [C]#N", "bond_dissociation_enthalpy_kcal_per_mol": 133.7}
{"bond": "C-H", "radicals_formed": "CC(C)(C)C(N)(C#N)Cc1c[c]c(C#N)cc1 + [H]", "bond_dissociation_enthalpy_kcal_per_mol": 114.6}
{"bond": "C-H", "radicals_formed": "CC(C)(C)C(N)(C#N)Cc1[c]cc(C#N)cc1 + [H]", "bond_dissociation_enthalpy_kcal_per_mol": 113.8}
{"bond": "C-C", "radicals_formed": "CC(C)(C)[C](N)Cc1ccc(C#N)cc1 + [C]#N", "bond_dissociation_enthalpy_kcal_per_mol": 111.5}
{"bond": "C-C", "radicals_formed": "[CH2]C(N)(C#N)C(C)(C)C + N#Cc1cc[c]cc1", "bond_dissociation_enthalpy_kcal_per_mol": 104.6}
{"bond": "N-H", "radicals_formed": "CC(C)(C)C([NH])(C#N)Cc1ccc(C#N)cc1 + [H]", "bond_dissociation_enthalpy_kcal_per_mol": 102.6}
{"bond": "C-H", "radicals_formed": "[CH2]C(C)(C)C(N)(C#N)Cc1ccc(C#N)cc1 + [H]", "bond_dissociation_enthalpy_kcal_per_mol": 101.6}
{"bond": "C-H", "radicals_formed": "CC(C)(C)C(N)(C#N)[CH]c1ccc(C#N)cc1 + [H]", "bond_dissociation_enthalpy_kcal_per_mol": 92.1}
{"bond": "C-C", "radicals_formed": "[CH3] + C[C](C)C(N)(C#N)Cc1ccc(C#N)cc1", "bond_dissociation_enthalpy_kcal_per_mol": 86.4}
{"bond": "C-N", "radicals_formed": "CC(C)(C)[C](C#N)Cc1ccc(C#N)cc1 + [NH2]", "bond_dissociation_enthalpy_kcal_per_mol": 77.3}
{"bond": "C-C", "radicals_formed": "C[C](C)C + N#C[C](N)Cc1ccc(C#N)cc1", "bond_dissociation_enthalpy_kcal_per_mol": 70.5}
{"bond": "C-C", "radicals_formed": "CC(C)(C)[C](N)C#N + [CH2]c1ccc(C#N)cc1", "bond_dissociation_enthalpy_kcal_per_mol": 60.7}

CC(C)(C)CC(N)(N)C#N

{"bond": "C-C", "radicals_formed": "CC(C)(C)C[C](N)N + [C]#N", "bond_dissociation_enthalpy_kcal_per_mol": 107.4}
{"bond": "N-H", "radicals_formed": "CC(C)(C)CC([NH])(N)C#N + [H]", "bond_dissociation_enthalpy_kcal_per_mol": 102.5}
{"bond": "C-H", "radicals_formed": "[CH2]C(C)(C)CC(N)(N)C#N + [H]", "bond_dissociation_enthalpy_kcal_per_mol": 101.0}
{"bond": "C-H", "radicals_formed": "CC(C)(C)[CH]C(N)(N)C#N + [H]", "bond_dissociation_enthalpy_kcal_per_mol": 99.3}
{"bond": "C-C", "radicals_formed": "C[C](C)C + [CH2]C(N)(N)C#N", "bond_dissociation_enthalpy_kcal_per_mol": 84.3}
{"bond": "C-C", "radicals_formed": "[CH3] + C[C](C)CC(N)(N)C#N", "bond_dissociation_enthalpy_kcal_per_mol": 83.1}
{"bond": "C-C", "radicals_formed": "[CH2]C(C)(C)C + N#C[C](N)N", "bond_dissociation_enthalpy_kcal_per_mol": 69.5}
{"bond": "C-N", "radicals_formed": "CC(C)(C)C[C](N)C#N + [NH2]", "bond_dissociation_enthalpy_kcal_per_mol": 68.4}

CC(C)(C)CC(N)C#N

{"bond": "C-C", "radicals_formed": "CC(C)(C)C[CH]N + [C]#N", "bond_dissociation_enthalpy_kcal_per_mol": 111.0}
{"bond": "N-H", "radicals_formed": "CC(C)(C)CC([NH])C#N + [H]", "bond_dissociation_enthalpy_kcal_per_mol": 102.5}
{"bond": "C-H", "radicals_formed": "[CH2]C(C)(C)CC(N)C#N + [H]", "bond_dissociation_enthalpy_kcal_per_mol": 101.6}
{"bond": "C-H", "radicals_formed": "CC(C)(C)[CH]C(N)C#N + [H]", "bond_dissociation_enthalpy_kcal_per_mol": 99.7}
{"bond": "C-C", "radicals_formed": "C[C](C)C + [CH2]C(N)C#N", "bond_dissociation_enthalpy_kcal_per_mol": 86.7}
{"bond": "C-C", "radicals_formed": "[CH3] + C[C](C)CC(N)C#N", "bond_dissociation_enthalpy_kcal_per_mol": 85.5}
{"bond": "C-H", "radicals_formed": "CC(C)(C)C[C](N)C#N + [H]", "bond_dissociation_enthalpy_kcal_per_mol": 80.7}
{"bond": "C-N", "radicals_formed": "CC(C)(C)C[CH]C#N + [NH2]", "bond_dissociation_enthalpy_kcal_per_mol": 75.6}
{"bond": "C-C", "radicals_formed": "[CH2]C(C)(C)C + N#C[CH]N", "bond_dissociation_enthalpy_kcal_per_mol": 73.0}